Calculated positions (Å) and forces (eV/Å, ±0.009), distorted molecules. Atoms in the order of the SMILES, hydrogens last

CCO[SiH2]CCl

Energy above the relaxed shape: 0.14 eV

atom x y z Fx Fy Fz
C1 -0.45 0.80 -2.37 -0.03 0.68 -0.91
C2 0.15 0.19 -1.17 0.58 -2.51 -0.62
O3 -0.70 0.36 -0.07 -0.29 0.29 0.27
Si4 -0.18 0.42 1.46 0.87 0.40 0.79
C5 0.20 -1.26 2.19 0.09 -0.44 -0.63
Cl6 1.62 -1.99 1.28 -0.46 0.25 0.39
H7 -1.43 0.41 -2.56 -0.45 -0.26 -0.03
H8 0.15 0.62 -3.27 0.03 -0.09 0.23
H9 -0.54 1.87 -2.26 -0.01 0.12 0.08
H10 1.15 0.58 -1.01 0.19 0.22 0.38
H11 0.29 -0.94 -1.32 -0.11 1.48 0.12
H12 1.09 1.24 1.58 -0.61 -0.36 -0.13
H13 -1.25 1.00 2.28 -0.14 0.07 -0.04
H14 -0.62 -1.96 2.08 0.13 0.11 -0.03
H15 0.46 -1.21 3.24 0.21 0.05 0.12

C#CCC(=O)CNC(C)=O

Energy above the relaxed shape: 1.11 eV

atom x y z Fx Fy Fz
C1 1.16 3.54 0.83 0.47 0.51 -0.49
C2 0.44 2.77 1.42 0.27 -0.58 0.04
C3 -0.35 1.69 2.08 -0.02 5.09 1.07
C4 -0.68 0.59 1.29 -2.66 -3.46 -1.79
O5 -1.68 -0.06 1.57 0.16 -0.11 0.05
C6 0.12 0.20 0.13 2.85 0.32 -2.12
N7 -0.30 -0.99 -0.54 -4.10 0.09 4.29
C8 0.27 -1.60 -1.53 5.39 2.89 -2.48
C9 -0.29 -2.86 -2.03 2.66 -1.91 -2.81
O10 1.33 -1.01 -1.99 -2.94 -2.45 0.61
H11 1.82 4.21 0.28 -0.73 -0.61 0.63
H12 0.18 1.37 2.93 0.78 -0.48 1.17
H13 -1.28 2.17 2.47 0.60 -0.64 -0.23
H14 0.18 1.01 -0.63 -0.16 -0.03 0.54
H15 1.19 0.13 0.44 -0.60 -0.05 -0.12
H16 -1.13 -1.38 -0.04 0.88 0.16 -0.85
H17 -1.19 -3.15 -1.61 -1.84 -0.34 0.82
H18 -0.37 -2.83 -3.18 0.01 0.18 1.81
H19 0.46 -3.71 -1.85 -1.02 1.42 -0.14

CN(C)[C@H](O)/C=C/[Si](C)(C)C

Energy above the relaxed shape: 0.26 eV

atom x y z Fx Fy Fz
C1 3.70 -1.70 -1.02 0.06 -0.04 0.11
N2 2.51 -1.29 -0.30 -0.29 -0.49 -0.86
C3 2.87 -0.43 0.82 -0.24 0.10 -0.24
C4 1.52 -0.75 -1.24 0.66 4.13 4.80
O5 1.96 0.49 -1.82 -0.05 -0.65 -0.68
C6 0.22 -0.52 -0.44 0.16 -0.52 -0.69
C7 -0.59 0.53 -0.55 0.12 0.00 0.03
Si8 -2.21 0.70 0.37 0.05 0.02 0.08
C9 -3.59 0.93 -0.87 0.00 -0.01 -0.05
C10 -2.12 2.19 1.49 -0.03 0.02 -0.01
C11 -2.50 -0.84 1.38 0.01 -0.01 -0.04
H12 3.42 -2.37 -1.84 0.02 -0.01 0.00
H13 4.36 -2.25 -0.35 0.04 -0.02 -0.01
H14 4.26 -0.86 -1.44 0.01 0.02 -0.01
H15 3.51 -0.99 1.50 -0.02 -0.03 -0.04
H16 3.41 0.47 0.51 0.00 0.01 0.00
H17 1.97 -0.13 1.36 0.00 0.01 0.01
H18 1.38 -1.41 -1.99 -0.33 -2.19 -2.64
H19 1.89 1.21 -1.19 -0.14 -0.33 0.18
H20 -0.03 -1.36 0.20 -0.02 0.01 0.05
H21 -0.29 1.33 -1.23 -0.03 -0.02 -0.06
H22 -3.68 0.06 -1.52 0.00 0.01 0.01
H23 -3.40 1.80 -1.50 -0.01 -0.01 0.01
H24 -4.54 1.08 -0.36 0.01 0.00 0.01
H25 -1.34 2.08 2.24 0.00 0.00 0.00
H26 -3.07 2.35 2.01 0.01 0.00 0.00
H27 -1.90 3.10 0.92 -0.01 -0.01 0.01
H28 -1.72 -0.98 2.13 0.01 0.00 0.00
H29 -3.46 -0.77 1.91 -0.02 0.00 0.01
H30 -2.54 -1.73 0.76 0.00 0.02 0.02

C[N+](C)([O-])CCc1ccc(F)cc1

Energy above the relaxed shape: 0.57 eV

atom x y z Fx Fy Fz
C1 2.21 -0.91 -2.02 -0.27 -2.45 -0.14
N2 2.09 -1.03 -0.57 -0.36 2.50 1.77
C3 2.50 -2.32 -0.03 -0.59 0.30 -0.66
O4 2.92 -0.02 0.02 -0.42 -0.95 -0.58
C5 0.67 -0.73 -0.11 0.38 0.46 -1.85
C6 0.21 0.68 -0.55 -1.51 -0.97 0.72
C7 -1.08 1.03 0.25 1.47 -1.27 -3.25
C8 -2.32 0.76 -0.34 0.17 0.64 0.52
C9 -3.46 1.11 0.35 0.14 -0.23 1.07
C10 -3.38 1.64 1.66 1.53 -0.92 -2.98
F11 -4.46 1.92 2.30 -1.93 0.48 1.20
C12 -2.16 1.89 2.20 0.74 -0.31 -0.58
C13 -0.99 1.57 1.47 0.38 1.09 2.74
H14 3.24 -1.21 -2.24 -0.08 0.33 -0.25
H15 1.51 -1.69 -2.46 0.62 0.95 0.08
H16 1.99 0.08 -2.33 -0.03 0.46 -0.12
H17 2.40 -2.27 1.02 0.11 0.06 0.67
H18 3.51 -2.46 -0.33 0.90 -0.27 -0.08
H19 1.86 -3.08 -0.43 -0.25 -0.59 -0.24
H20 0.69 -0.77 0.95 0.07 -0.22 0.85
H21 0.04 -1.52 -0.55 -0.09 0.19 0.29
H22 0.97 1.38 -0.27 0.61 0.28 -0.13
H23 0.00 0.70 -1.64 0.12 0.17 0.57
H24 -2.34 0.36 -1.34 -0.27 -0.11 -0.01
H25 -4.42 0.88 -0.05 -0.92 0.01 -0.38
H26 -2.13 2.32 3.16 0.30 0.52 1.21
H27 0.00 1.78 1.93 -0.81 -0.15 -0.45

CS[C@H](C=O)C[N+](=O)[O-]

Energy above the relaxed shape: 0.29 eV

atom x y z Fx Fy Fz
C1 1.28 -1.29 -1.46 0.00 0.03 0.00
S2 -0.50 -1.07 -1.60 0.00 -0.01 0.02
C3 -0.82 0.17 -0.32 -0.19 0.86 -0.83
C4 -0.12 1.46 -0.80 3.87 -2.69 5.19
O5 0.97 1.75 -0.25 -2.48 -0.08 -1.78
C6 -0.41 -0.31 1.05 0.17 0.33 -0.11
N7 -0.80 0.67 2.12 -0.01 0.04 -0.03
O8 -0.33 0.48 3.23 0.00 -0.01 0.02
O9 -1.56 1.58 1.82 0.00 -0.02 0.01
H10 1.55 -1.86 -0.57 -0.01 0.00 0.00
H11 1.80 -0.33 -1.46 -0.01 0.00 0.01
H12 1.58 -1.85 -2.34 0.01 -0.02 -0.01
H13 -1.89 0.35 -0.37 -0.08 -0.17 0.06
H14 -0.54 1.98 -1.57 -1.23 1.77 -2.50
H15 -0.91 -1.24 1.32 -0.03 -0.03 -0.05
H16 0.66 -0.43 1.15 -0.01 0.00 0.00

O=C(O)c1ccc(Cc2ccccc2)[nH]1

Energy above the relaxed shape: 0.51 eV

atom x y z Fx Fy Fz
O1 -0.45 0.90 -3.63 1.80 1.58 -1.01
C2 -1.41 0.28 -3.33 -1.47 -2.68 2.73
O3 -2.52 0.15 -4.06 0.23 1.09 -1.37
C4 -1.47 -0.54 -2.06 0.07 1.57 -2.27
C5 -2.46 -1.31 -1.53 1.22 -0.17 0.54
C6 -1.92 -1.82 -0.33 -1.42 -1.30 1.39
C7 -0.66 -1.33 -0.15 0.43 0.88 -1.12
C8 0.33 -1.50 0.93 0.01 0.21 0.80
C9 0.97 -0.20 1.39 -0.89 -0.22 0.21
C10 0.19 0.82 1.96 -2.93 -1.79 -0.70
C11 0.71 2.00 2.35 1.90 1.80 0.68
C12 2.11 2.21 2.26 -0.37 -1.66 -0.79
C13 2.93 1.20 1.72 -2.49 0.62 0.53
C14 2.30 0.02 1.29 2.95 -0.64 -0.70
N15 -0.38 -0.53 -1.25 -0.87 -1.18 1.31
H16 -2.34 0.72 -4.85 -0.47 -0.74 0.78
H17 -3.36 -1.53 -2.01 -1.12 -0.21 -0.34
H18 -2.45 -2.52 0.38 0.72 0.88 -0.87
H19 -0.18 -1.98 1.78 0.12 0.06 -0.11
H20 1.13 -2.17 0.63 0.26 -0.26 -0.15
H21 -0.92 0.63 2.00 1.30 0.36 0.09
H22 0.11 2.81 2.76 -0.06 -0.34 -0.14
H23 2.51 3.14 2.55 0.49 0.96 0.37
H24 3.97 1.34 1.60 0.90 0.11 -0.05
H25 2.99 -0.75 0.86 -0.94 0.56 0.38
H26 0.43 0.02 -1.39 0.65 0.51 -0.19